# Reaction enthalpies from bond strengths, computed (isolated molecules, 298.15 K, bond dissociation enthalpies in kcal/mol, machine-learned potential, ±0.6 kcal/mol)

CC1C(=O)NC1c1ccncc1 + water, O -> Oc1ccncc1 + CC1CNC1=O; broken C-C in CC1C(=O)NC1c1ccncc1 102.2, O-H in water, O 118.6; formed C-O in Oc1ccncc1 112.4, C-H in CC1CNC1=O 98.1; ΔH 220.8 - 210.5 = 10.3 kcal/mol